## Calculated conformers (gas phase, atoms numbered as in the SMILES, hydrogens last, machine-learned potential, ±0.1 kcal/mol)

### CC(=O)O[C@H](CO)C[SiH3]

conformer	shape	energy above the lowest (kcal/mol)
1	C1-C2-O4-C5 -180°; C2-O4-C5-C6 -149°; O4-C5-C6-O7 61°; C5-C6-O7-H16 -60°; O4-C5-C8-Si9 -63°	0.00
2	C1-C2-O4-C5 -178°; C2-O4-C5-C6 -158°; O4-C5-C6-O7 -59°; C5-C6-O7-H16 62°; O4-C5-C8-Si9 63°	0.33
3	C1-C2-O4-C5 175°; C2-O4-C5-C6 59°; O4-C5-C6-O7 -94°; C5-C6-O7-H16 57°; O4-C5-C8-Si9 -168°; hydrogen bond O7-H···O3 1.87 Å	0.39
4	C1-C2-O4-C5 -178°; C2-O4-C5-C6 -85°; O4-C5-C6-O7 -64°; C5-C6-O7-H16 60°; O4-C5-C8-Si9 -172°	0.82
5	C1-C2-O4-C5 -175°; C2-O4-C5-C6 -71°; O4-C5-C6-O7 95°; C5-C6-O7-H16 -48°; O4-C5-C8-Si9 62°; hydrogen bond O7-H···O3 1.91 Å	0.87

### CC(=O)[C@H](c1nnn[nH]1)[N+](=O)[O-]

conformer	shape	energy above the lowest (kcal/mol)
1	C1-C2-C4-C5 -75°; C2-C4-C5-N6 91°; C2-C4-N10-O11 -85°	0.00
2	C1-C2-C4-C5 -144°; C2-C4-C5-N6 139°; C2-C4-N10-O11 -80°	0.24
3	C1-C2-C4-C5 57°; C2-C4-C5-N6 19°; C2-C4-N10-O11 168°	2.20
4	C1-C2-C4-C5 22°; C2-C4-C5-N6 84°; C2-C4-N10-O11 -100°	2.60